# Deprotonation enthalpies, computed (gas phase, 298.15 K, ±0.5 kcal/mol)

## CCc1cc(Br)[nH]n1

| ion formed | atom | deprotonation enthalpy (kcal/mol) |
| --- | --- | --- |
| CCc1cc(Br)[n-]n1 | N | 343.2 |

## CC(=O)C=C(O)CCl

| ion formed | atom | deprotonation enthalpy (kcal/mol) |
| --- | --- | --- |
| CC(=O)C=C([O-])CCl | O | 337.0 |

## NCc1ccc(CCl)cc1

| ion formed | atom | deprotonation enthalpy (kcal/mol) |
| --- | --- | --- |
| [NH-]Cc1ccc(CCl)cc1 | N | 387.1 |

## CC(=O)CN1C=CCC1

| ion formed | atom | deprotonation enthalpy (kcal/mol) |
| --- | --- | --- |
| CC(=O)[CH-]N1C=CCC1 | C | 362.1 |
| [CH2-]C(=O)CN1C=CCC1 | C | 363.7 |

## COC(=O)C1COC(=O)C1

| ion formed | atom | deprotonation enthalpy (kcal/mol) |
| --- | --- | --- |
| COC(=O)[C-]1COC(=O)C1 | C | 356.1 |
| COC(=O)C1[CH-]C(=O)OC1 | C | 361.9 |

## CC(CS)CC1CC1

| ion formed | atom | deprotonation enthalpy (kcal/mol) |
| --- | --- | --- |
| CC(C[S-])CC1CC1 | S | 351.6 |